## Computed conformers of CC(=O)N[C@@]1(S(N)(=O)=O)C[C@@H]2NCC[C@H]2O1 (isolated molecules, atoms numbered as in the SMILES, hydrogens last, ±0.004 eV)

conformer: shape | energy above the lowest (eV)
1: C1-C2-N4-C5 -167°; C2-N4-C5-S6 -166°; N4-C5-S6-N7 74°; C5-S6-N7-H21 -113°; hydrogen bond N4-H···O9 2.22 Å | 0.000
2: C1-C2-N4-C5 -179°; C2-N4-C5-S6 59°; N4-C5-S6-N7 -82°; C5-S6-N7-H21 51°; hydrogen bond N7-H···O3 1.90 Å | 0.000
3: C1-C2-N4-C5 -177°; C2-N4-C5-S6 57°; N4-C5-S6-N7 -82°; C5-S6-N7-H21 -73°; hydrogen bond N7-H···O3 1.90 Å | 0.003
4: C1-C2-N4-C5 167°; C2-N4-C5-S6 -56°; N4-C5-S6-N7 92°; C5-S6-N7-H21 -77°; hydrogen bond N7-H···O3 2.10 Å | 0.008
5: C1-C2-N4-C5 -171°; C2-N4-C5-S6 -166°; N4-C5-S6-N7 -55°; C5-S6-N7-H21 -90° | 0.029